Conformers (calculated, gas phase, atoms numbered as in the SMILES, hydrogens last, machine-learned potential, ±0.4 kJ/mol)

**O=C(OC[N+](=O)[O-])[C@@H](O)Cl**

conformer	shape	relative energy (kJ/mol)
1	O1-C2-O3-C4 2°; C2-O3-C4-N5 79°; O3-C4-N5-O6 176°; O1-C2-C8-O9 -21°; C2-C8-O9-H14 31°	0.00
2	O1-C2-O3-C4 -4°; C2-O3-C4-N5 -78°; O3-C4-N5-O6 -175°; O1-C2-C8-O9 -21°; C2-C8-O9-H14 35°	2.85

14
O=C(OC[N+](=O)[O-])[C@@H](O)Cl conformer 1, 0.00 kJ/mol
O 0.6262 0.5420 -1.1891
C 0.2969 0.6031 -0.0394
O -0.7269 -0.0819 0.5080
C -1.3898 -0.9363 -0.3672
N -0.6136 -2.2188 -0.5557
O -1.1766 -3.0421 -1.2540
O 0.4685 -2.3308 -0.0193
C 0.9849 1.4992 0.9700
O 2.2332 1.8415 0.5486
Cl -0.1134 2.9318 1.1415
H -2.3343 -1.2177 0.0801
H -1.5078 -0.5172 -1.3608
H 1.0342 1.0475 1.9539
H 2.2184 1.8798 -0.4167

14
O=C(OC[N+](=O)[O-])[C@@H](O)Cl conformer 2, 2.85 kJ/mol
O -0.5129 0.8357 -1.1012
C 0.3758 0.2490 -0.5538
O 0.2242 -0.8826 0.1653
C -1.0927 -1.3102 0.3156
N -1.8075 -0.5083 1.3761
O -2.9365 -0.8998 1.6154
O -1.2309 0.4265 1.8879
C 1.8237 0.6956 -0.6086
O 2.0396 1.5079 -1.6837
Cl 2.1288 1.5196 0.9670
H -1.6818 -1.1895 -0.5875
H -1.0780 -2.3331 0.6687
H 2.5072 -0.1451 -0.6427
H 1.2411 2.0343 -1.8185

**O=C(OC[N+](=O)[O-])[C@@H](O)F**

conformer	shape	relative energy (kJ/mol)
1	O1-C2-O3-C4 3°; C2-O3-C4-N5 79°; O3-C4-N5-O6 176°; O1-C2-C8-O9 -18°; C2-C8-O9-H14 30°; hydrogen bond O9-H···O1 2.22 Å	0.00
2	O1-C2-O3-C4 -12°; C2-O3-C4-N5 -82°; O3-C4-N5-O6 4°; O1-C2-C8-O9 106°; C2-C8-O9-H14 42°	6.11

14
O=C(OC[N+](=O)[O-])[C@@H](O)F conformer 1, 0.00 kJ/mol
O -1.1318 -0.3666 0.8390
C -0.5618 -0.3274 -0.2133
O 0.3506 0.6007 -0.5633
C 0.6558 1.5281 0.4282
N 1.6200 0.9406 1.4320
O 1.9852 1.7256 2.2881
O 1.9468 -0.2218 1.3169
C -0.8286 -1.3062 -1.3514
O -1.4571 -2.4163 -0.8942
F -1.6231 -0.6030 -2.2433
H 1.1688 2.3626 -0.0320
H -0.2111 1.8370 1.0026
H 0.0780 -1.5875 -1.8790
H -1.9918 -2.1659 -0.1303

14
O=C(OC[N+](=O)[O-])[C@@H](O)F conformer 2, 6.11 kJ/mol
O 0.3718 -0.6776 1.6634
C 0.6422 -0.6091 0.5036
O 0.5782 0.5348 -0.2386
C -0.0757 1.5930 0.3728
N -1.5708 1.4409 0.1906
O -1.9881 0.4420 -0.3640
O -2.2322 2.3612 0.6299
C 1.0194 -1.7799 -0.3916
O -0.0171 -2.0932 -1.2252
F 2.1444 -1.4307 -1.1008
H 0.1973 2.5123 -0.1296
H 0.0871 1.6383 1.4446
H 1.2522 -2.6495 0.2143
H -0.4086 -1.2825 -1.5695